# Vibrations (calculated, isolated molecules, harmonic)

## CC(=O)Cc1cccc(CC#N)c1, C11H11NO

Vibrational wavenumbers, cm⁻¹: 15, 27, 34, 88, 108, 120, 197, 232, 242, 346, 361, 396, 440, 442, 470, 514, 553, 620, 639, 710, 751, 792, 818, 886, 898, 926, 944, 962, 969, 1000, 1018, 1029, 1047, 1114, 1161, 1180, 1193, 1240, 1249, 1261, 1306, 1309, 1349, 1362, 1396, 1470, 1471, 1480, 1484, 1488, 1527, 1638, 1657, 1774, 2302, 3043, 3055, 3061, 3099, 3113, 3126, 3166, 3174, 3175, 3184, 3204
Zero-point energy: 5.232 eV
Entropy at 298.15 K (vibrations below 60 cm^-1 counted as 60): 470.3 J/(mol K)
Rotational constants (GHz): 1.209, 0.514, 0.390

## OB(O)[C@H]1CNCN[C@](OCCCOc2ccncn2)(B(O)O)C1, C12H22B2N4O6

Vibrational wavenumbers, cm⁻¹: 21, 30, 41, 48, 56, 74, 87, 88, 101, 116, 134, 142, 161, 168, 178, 220, 232, 271, 281, 302, 318, 341, 361, 377, 382, 387, 397, 433, 444, 456, 460, 492, 520, 549, 564, 564, 575, 606, 632, 646, 680, 681, 687, 730, 767, 776, 794, 808, 841, 864, 877, 892, 921, 932, 934, 964, 979, 986, 990, 1002, 1012, 1018, 1022, 1028, 1041, 1050, 1084, 1086, 1090, 1100, 1105, 1130, 1140, 1165, 1188, 1191, 1211, 1222, 1244, 1248, 1254, 1283, 1291, 1300, 1302, 1333, 1336, 1342, 1352, 1375, 1383, 1386, 1397, 1411, 1413, 1426, 1433, 1433, 1448, 1467, 1492, 1497, 1505, 1506, 1519, 1529, 1537, 1554, 1614, 1633, 2942, 2960, 2990, 3034, 3044, 3052, 3059, 3064, 3067, 3096, 3099, 3115, 3128, 3186, 3190, 3212, 3540, 3566, 3704, 3846, 3864, 3871
Zero-point energy: 10.298 eV
Entropy at 298.15 K (vibrations below 60 cm^-1 counted as 60): 672.8 J/(mol K)
Rotational constants (GHz): 0.424, 0.154, 0.142

## FC1COOC1, C3H5FO2

Vibrational wavenumbers, cm⁻¹: 106, 324, 417, 434, 657, 742, 827, 866, 936, 984, 1038, 1058, 1093, 1155, 1238, 1267, 1310, 1335, 1367, 1411, 1481, 1497, 3054, 3064, 3114, 3146, 3148
Zero-point energy: 2.298 eV
Entropy at 298.15 K (vibrations below 60 cm^-1 counted as 60): 307.9 J/(mol K)
Rotational constants (GHz): 6.582, 3.447, 2.673

## O=C(OCNO)c1cccc2c(F)cc(F)c(O)c12, C12H9F2NO4

Vibrational wavenumbers, cm⁻¹: 31, 41, 55, 79, 103, 151, 180, 197, 216, 256, 259, 288, 309, 329, 335, 371, 391, 406, 433, 443, 488, 500, 533, 562, 595, 642, 655, 678, 685, 707, 770, 778, 792, 820, 837, 862, 869, 877, 942, 958, 988, 994, 1001, 1111, 1117, 1127, 1157, 1182, 1190, 1227, 1264, 1276, 1301, 1328, 1362, 1378, 1395, 1407, 1433, 1442, 1471, 1482, 1505, 1507, 1560, 1638, 1647, 1682, 1720, 3110, 3188, 3202, 3218, 3224, 3232, 3520, 3551, 3832
Zero-point energy: 5.479 eV
Entropy at 298.15 K (vibrations below 60 cm^-1 counted as 60): 530.9 J/(mol K)
Rotational constants (GHz): 0.696, 0.231, 0.179